Vibrations, calculated (gas phase, harmonic):

**CO[C@@]1(CCO)c2[nH]ccc2NC[C@]1(N[Si](C)(C)C)[N+](=O)[O-], C13H24N4O4Si**

Harmonic vibrations (cm^-1): 32, 35, 49, 66, 74, 91, 99, 110, 146, 152, 159, 162, 177, 184, 185, 192, 196, 208, 226, 229, 238, 245, 259, 286, 291, 303, 309, 327, 343, 370, 385, 403, 446, 480, 504, 541, 577, 600, 612, 631, 653, 676, 679, 691, 692, 702, 713, 734, 754, 768, 792, 794, 827, 843, 853, 863, 866, 877, 894, 920, 922, 944, 999, 1032, 1047, 1079, 1097, 1118, 1120, 1127, 1150, 1173, 1186, 1208, 1215, 1225, 1264, 1272, 1290, 1293, 1300, 1310, 1317, 1330, 1364, 1369, 1393, 1400, 1435, 1450, 1455, 1457, 1459, 1462, 1469, 1471, 1472, 1476, 1476, 1479, 1494, 1497, 1508, 1522, 1530, 1549, 1596, 1640, 3024, 3025, 3027, 3030, 3036, 3055, 3067, 3086, 3094, 3103, 3106, 3109, 3112, 3119, 3120, 3120, 3123, 3136, 3252, 3272, 3563, 3573, 3590, 3861
Zero-point energy: 10.325 eV
Entropy at 298.15 K (vibrations below 60 cm^-1 counted as 60): 688.2 J/(mol K)
Rotational constants (GHz): 0.430, 0.212, 0.186

**C=C[C@@H](O/C=C/F)c1ccc(C(F)(F)F)cc1, C12H10F4O**

Harmonic vibrations (cm^-1): 2, 32, 35, 61, 84, 109, 130, 164, 176, 211, 244, 286, 320, 346, 369, 401, 406, 415, 437, 496, 524, 584, 606, 637, 648, 670, 705, 757, 775, 781, 842, 856, 870, 924, 951, 960, 978, 996, 1010, 1022, 1037, 1090, 1128, 1158, 1178, 1182, 1202, 1207, 1220, 1232, 1300, 1314, 1323, 1333, 1338, 1341, 1358, 1368, 1447, 1465, 1557, 1632, 1668, 1696, 1722, 3020, 3148, 3170, 3175, 3198, 3211, 3214, 3223, 3243, 3248
Zero-point energy: 5.342 eV
Entropy at 298.15 K (vibrations below 60 cm^-1 counted as 60): 533.1 J/(mol K)
Rotational constants (GHz): 0.707, 0.241, 0.204

**CNc1cc(C(F)F)c([C@@](CF)(CS)C(=O)O)nn1, C10H12F3N3O2S**

Harmonic vibrations (cm^-1): 35, 40, 59, 78, 88, 98, 126, 136, 143, 158, 162, 167, 196, 204, 242, 263, 283, 293, 306, 324, 339, 344, 400, 428, 449, 467, 549, 571, 595, 608, 638, 656, 696, 724, 741, 779, 799, 808, 827, 907, 916, 951, 976, 1020, 1062, 1090, 1101, 1118, 1125, 1159, 1161, 1173, 1192, 1198, 1219, 1238, 1273, 1298, 1305, 1332, 1368, 1379, 1396, 1411, 1412, 1451, 1472, 1481, 1488, 1508, 1517, 1544, 1594, 1662, 1791, 2710, 3042, 3102, 3114, 3118, 3131, 3155, 3173, 3180, 3207, 3663, 3765
Zero-point energy: 6.166 eV
Entropy at 298.15 K (vibrations below 60 cm^-1 counted as 60): 595.9 J/(mol K)
Rotational constants (GHz): 0.452, 0.271, 0.219

**ClC[C@@H]1C=C(c2ccccc2)C1, C11H11Cl**

Harmonic vibrations (cm^-1): 40, 50, 76, 140, 157, 203, 303, 377, 389, 408, 451, 476, 535, 625, 690, 702, 746, 770, 803, 837, 857, 907, 924, 933, 970, 988, 1005, 1013, 1020, 1045, 1061, 1094, 1102, 1121, 1173, 1197, 1208, 1208, 1224, 1268, 1286, 1310, 1334, 1359, 1373, 1477, 1483, 1492, 1529, 1623, 1644, 1667, 3054, 3066, 3080, 3110, 3143, 3176, 3178, 3189, 3193, 3198, 3209
Zero-point energy: 5.100 eV
Entropy at 298.15 K (vibrations below 60 cm^-1 counted as 60): 433.1 J/(mol K)
Rotational constants (GHz): 2.892, 0.313, 0.290

**CN[C@@H]1CCCCCCN1, C8H18N2**

Harmonic vibrations (cm^-1): 83, 110, 169, 196, 210, 231, 241, 275, 332, 358, 406, 468, 495, 532, 569, 665, 755, 790, 802, 835, 849, 878, 912, 976, 998, 1010, 1036, 1065, 1103, 1129, 1138, 1142, 1156, 1170, 1196, 1213, 1248, 1264, 1281, 1305, 1317, 1336, 1368, 1384, 1387, 1397, 1401, 1406, 1415, 1447, 1477, 1486, 1488, 1492, 1497, 1503, 1511, 1517, 1528, 1533, 2920, 2969, 3002, 3016, 3021, 3026, 3027, 3036, 3052, 3056, 3069, 3075, 3082, 3092, 3092, 3141, 3541, 3589
Zero-point energy: 7.147 eV
Entropy at 298.15 K (vibrations below 60 cm^-1 counted as 60): 411.2 J/(mol K)
Rotational constants (GHz): 2.141, 0.947, 0.740